# Calculated tautomeric equilibria (isolated molecules, 298.15 K, machine-learned potential, ±0.3 kcal/mol)

tautomer A: tautomer B, ΔH (A to B) (kcal/mol), ΔG (A to B) (kcal/mol)
N#CC(O)CC=O: N#CC(O)C=CO, 9.0, 8.8